A distorted molecule: calculated positions (Å) and forces (kJ/mol/Å, ±0.9); atoms in the order of the SMILES, hydrogens last

CP(C)/C=C\C=N/O:

Energy above the relaxed shape: 14.5 kJ/mol

{"atoms": ["C", "P", "C", "C", "C", "C", "N", "O", "H", "H", "H", "H", "H", "H", "H", "H", "H", "H"],
 "positions": [[0.91, -1.282, 2.025], [0.832, -0.977, 0.214], [0.0, -2.537, -0.291], [-0.632, 0.107, 0.199], [-0.718, 1.296, -0.424], [0.375, 1.892, -1.176], [0.352, 3.017, -1.794], [-0.891, 3.653, -1.674], [1.567, -2.018, 2.204], [1.259, -0.384, 2.533], [-0.061, -1.569, 2.431], [-0.902, -2.724, 0.294], [0.69, -3.368, -0.153], [-0.264, -2.484, -1.346], [-1.509, -0.248, 0.738], [-1.638, 1.861, -0.376], [1.32, 1.371, -1.249], [-0.748, 4.461, -2.17]],
 "forces": [[-222.7, 252.7, -56.6], [-5.4, 3.3, 1.4], [0.9, 0.3, -0.6], [1.0, -1.3, -1.9], [0.0, -0.7, 1.2], [1.1, 0.1, -1.6], [-0.1, -0.4, 0.2], [-0.2, 1.0, 0.2], [236.6, -264.9, 62.6], [-6.3, 2.7, -3.0], [-4.0, 6.0, -1.6], [-0.3, 0.2, 0.1], [-0.3, 0.1, -0.4], [0.2, -0.6, 0.4], [1.0, 0.7, -0.6], [-0.7, 0.9, 0.1], [-0.9, 0.3, 0.4], [-0.1, -0.6, -0.1]]}